Isomers, calculated (isolated molecules, 298.15 K):

C8H12OSi (±0.02 eV)

isomer: enthalpy above the lowest of these (eV)
O[SiH2]CCc1ccccc1: 0.000
COc1ccc([SiH2]C)cc1: 1.688
C=C(C)C[SiH2]c1ccco1: 2.497

C6H11BrO2 (±0.008 eV)

OCC[C@@H](Br)C[C@H]1CO1: 0.000
OCC[C@@H](Br)C[C@@H]1CO1: 0.001

C11H15F5N2O4 (±0.014 eV)

O=C(OCO)[C@@H]1CCNC[C@H]1N(C(=O)CC(F)F)C(F)(F)F: 0.000
O=C(OCO)[C@@H]1CCNC[C@@H]1N(C(=O)CC(F)F)C(F)(F)F: 0.192

C5H10F2N2S (±0.009 eV)

FC(F)[C@@H]1C[C@H](S)NCN1: 0.000
FC(F)[C@@H]1C[C@@H](S)NCN1: 0.069

C12H11ClN6O (±0.04 eV)

CC(=O)Nc1ccc(/N=N/c2nc(C)nnc2Cl)cc1: 0.000
CC(C)c1nc(Nc2nnoc2Cl)cc2ccnnc12: 0.913

C8H14 (±0.008 eV)

CCC/C=C\C1CC1: 0.000
CCC/C=C/C1CC1: 0.011